Proton affinities (computed, gas phase, 298.15 K, from a machine-learned potential, ±2 kJ/mol)

C#Cc1cc(NC(C)=O)cc(C(=O)O)c1:

ion formed	atom	proton affinity (kJ/mol)
C#Cc1cc(NC(C)=[OH+])cc(C(=O)O)c1	O	881
C#Cc1cc(NC(C)=O)cc(C(O)=[OH+])c1	O	842

C#Cc1cc(O)cc(C=O)c1:

ion formed	atom	proton affinity (kJ/mol)
C#Cc1cc(O)cc(C=[OH+])c1	O	829
C#Cc1cc([OH2+])cc(C=O)c1	O	718

C#Cc1cc(O)cc([N+](=O)[O-])c1:

ion formed	atom	proton affinity (kJ/mol)
C#Cc1cc([OH2+])cc([N+](=O)[O-])c1	O	695

C#Cc1cc(OC(C)=O)cc(N(C)C)c1:

ion formed	atom	proton affinity (kJ/mol)
C#Cc1cc(OC(C)=O)cc([NH+](C)C)c1	N	939
C#Cc1cc(OC(C)=[OH+])cc(N(C)C)c1	O	864
C#Cc1cc([OH+]C(C)=O)cc(N(C)C)c1	O	781

C#Cc1cc(OC)cc(C(F)(F)F)c1:

ion formed	atom	proton affinity (kJ/mol)
C#Cc1cc([OH+]C)cc(C(F)(F)F)c1	O	750

C#Cc1cc(S)cc(N(C)C)c1:

ion formed	atom	proton affinity (kJ/mol)
C#Cc1cc(S)cc([NH+](C)C)c1	N	930
C#Cc1cc([SH2+])cc(N(C)C)c1	S	814

C#Cc1cc(SC)cc(C(C)C)c1:

ion formed	atom	proton affinity (kJ/mol)
C#Cc1cc([SH+]C)cc(C(C)C)c1	S	845